**Conformers of C1CCN[C@H]2CCCCCO[C@@H]2CC1 (calculated, isolated molecules, atoms numbered as in the SMILES, hydrogens last, ±0.4 kJ/mol)**

conformer: shape | relative energy (kJ/mol)
1: differs in other angles | 0.00
2: differs in other angles | 2.26
3: differs in other angles | 4.81
4: differs in other angles | 4.88
5: differs in other angles | 13.32